**Isomers, computed (gas phase, 298.15 K)**

**C11H13NO (±2 kJ/mol)**

| isomer | ΔH relative to the lowest isomer listed (kJ/mol) |
| --- | --- |
| NCC(=O)c1cccc(C2CC2)c1 | 86 |
| Nc1cccc(C(=O)CC2CC2)c1 | 71 |
| C=Cc1cccc(C(=O)CCN)c1 | 52 |
| CNC(=O)c1cccc(C2CC2)c1 | 37 |
| C=CCNC(=O)c1cccc(C)c1 | 10 |
| C=Cc1cccc(C(=O)NCC)c1 | 0 |

**C11H12N2O4 (±1.1 kJ/mol)**

| isomer | ΔH relative to the lowest isomer listed (kJ/mol) |
| --- | --- |
| Nc1ccc(/C=N\OC(=O)CCC(=O)O)cc1 | 6 |
| Nc1ccc(/C=N/OC(=O)CCC(=O)O)cc1 | 0 |

**C8H12N2O (±0.9 kJ/mol)**

| isomer | ΔH relative to the lowest isomer listed (kJ/mol) |
| --- | --- |
| CN(C)CC(=O)/C=C\CC#N | 5 |
| CN(C)CC(=O)/C=C/CC#N | 0 |

**C5H9ClNP (±0.8 kJ/mol)**

| isomer | ΔH relative to the lowest isomer listed (kJ/mol) |
| --- | --- |
| CP(C)/C=C\C=N/Cl | 10 |
| CP(C)/C=C\C=N\Cl | 5 |
| CP(C)/C=C/C=N\Cl | 3 |
| CP(C)/C=C/C=N/Cl | 0 |

**C5H9ClO (±0.7 kJ/mol)**

| isomer | ΔH relative to the lowest isomer listed (kJ/mol) |
| --- | --- |
| C/C(=C/CO)CCl | 2 |
| C/C(=C\CO)CCl | 0 |

**C19H30N2O2 (±1.4 kJ/mol)**

| isomer | ΔH relative to the lowest isomer listed (kJ/mol) |
| --- | --- |
| Cc1cccc(CN[C@H]2CCCCC[C@H](C(N)=O)C2)c1CCO | 11 |
| Cc1cccc(CN[C@H]2CCCCC[C@@H](C(N)=O)C2)c1CCO | 0 |